Calculated enthalpies of isomers (gas phase, 298.15 K):

**C9H13O2PS (±0.6 kcal/mol)**

isomer: enthalpy above the lowest of these (kcal/mol)
C[S@@](=O)c1cccc(P(C)(C)=O)c1: 0.0
CP(C)c1ccc(S(C)(=O)=O)cc1: 23.3
Cc1ccc(C[P@@H]S(C)(=O)=O)cc1: 24.5
CP(C)COC(=S)Cc1ccco1: 42.5

**C7H11NO2S (±0.2 kcal/mol)**

CC(=O)N/C=C\C=C\[S@@](C)=O: 0.0
CC(=O)N/C=C/C=C/[S@@](C)=O: 0.4
CC(=O)N/C=C\C=C/[S@@](C)=O: 1.3
CC(=O)N/C=C/C=C\[S@@](C)=O: 1.6

**C9H15O3P (±0.2 kcal/mol)**

C=C[C@@H](O/C=C/C(=O)OC)P(C)C: 0.0
C=C[C@@H](O/C=C\C(=O)OC)P(C)C: 3.1